**Calculated bonds broken and formed (gas phase, 298.15 K, bond dissociation enthalpies in kJ/mol, machine-learned potential, ±2 kJ/mol)**

C=CCOC=CC#CC + water (O) -> CC#CO + C=CCOC=C
Broken: C-C in C=CCOC=CC#CC 581.0, O-H in water (O) 496.4
Formed: C-O in CC#CO 504.0, C-H in C=CCOC=C 472.4
ΔH = 1077.4 - 976.4 = 101.0 kJ/mol

CCCNC(=O)CF + hydrogen chloride (Cl) -> chloroethane (CCCl) + CNC(=O)CF
Broken: C-C in CCCNC(=O)CF 347.5, Cl-H in hydrogen chloride (Cl) 431.1
Formed: C-Cl in chloroethane (CCCl) 354.2, C-H in CNC(=O)CF 393.0
ΔH = 778.6 - 747.2 = 31.4 kJ/mol

CCc1ccc2c(C(F)(F)F)c[nH]c2c1 + chloromethane (CCl) -> Cc1ccc2c(C(F)(F)F)c[nH]c2c1 + chloroethane (CCCl)
Broken: C-C in CCc1ccc2c(C(F)(F)F)c[nH]c2c1 429.0, C-Cl in chloromethane (CCl) 349.7
Formed: C-C in Cc1ccc2c(C(F)(F)F)c[nH]c2c1 433.2, C-Cl in chloroethane (CCCl) 354.2
ΔH = 778.7 - 787.4 = -8.7 kJ/mol

COCC(=O)CC(O)S + hydrogen chloride (Cl) -> OC(S)Cl + COCC(C)=O
Broken: C-C in COCC(=O)CC(O)S 327.7, Cl-H in hydrogen chloride (Cl) 431.1
Formed: C-Cl in OC(S)Cl 325.9, C-H in COCC(C)=O 400.0
ΔH = 758.8 - 725.9 = 32.9 kJ/mol